## Calculated isomers (isolated molecules, 298.15 K)

### C8H12N2O2 (±0.2 kcal/mol)

{"isomer": "CN(C)[C@H](O)/C=C/C(=O)CC#N", "enthalpy_above_the_lowest_of_these_kcal_per_mol": 0.0}
{"isomer": "CN(C)[C@H](O)/C=C\\C(=O)CC#N", "enthalpy_above_the_lowest_of_these_kcal_per_mol": 1.8}

### C6H8ClF3O2 (±0.5 kcal/mol)

{"isomer": "O=CC[C@H](CCl)COC(F)(F)F", "enthalpy_above_the_lowest_of_these_kcal_per_mol": 6.5}
{"isomer": "CC(=O)C[C@H](Cl)COC(F)(F)F", "enthalpy_above_the_lowest_of_these_kcal_per_mol": 0.0}
{"isomer": "FC(F)(F)O[C@H]1CC[C@H](Cl)OC1", "enthalpy_above_the_lowest_of_these_kcal_per_mol": 2.5}